Calculated electron affinities of radicals (gas phase, 298.15 K, ±2 kJ/mol):

{"radical": "CN(C)c1ccnc([NH])n1", "anion": "CN(C)c1ccnc([NH-])n1", "electron_affinity_kj_per_mol": 220.8}
{"radical": "CN(C)c1ccnc([O])n1", "anion": "CN(C)c1ccnc([O-])n1", "electron_affinity_kj_per_mol": 291.7}